**Calculated geometry (isolated molecules, Å, at the energy minimum)**

20
C8H9NS2
C 0.8801 1.7673 2.8589
H 1.0174 2.0504 5.0492
C 0.0913 0.2195 4.3827
H -0.4966 -0.9922 0.0827
H -0.4568 -2.9643 -4.3630
C 0.7049 1.4296 4.2246
H 0.4922 0.9891 -2.0995
C 0.3970 0.8103 1.9979
S -0.2757 -0.5122 2.8788
C 0.0359 0.0718 -1.7178
H -2.0603 -2.1816 -4.3575
N -0.4193 -0.8477 -2.4938
S -0.2879 -0.5847 -4.1543
C -1.0352 -2.1130 -4.7095
H -0.1656 -0.2806 5.3008
C -0.0419 -0.0803 -0.2853
H -1.0239 -2.0822 -5.7974
H 0.8743 1.7589 0.1369
C 0.4268 0.8631 0.5546
H 1.3432 2.6788 2.5110
SMILES: CS/N=C/C=C/c1cccs1

20
C8H9NS2
C -0.4692 0.8798 0.1026
N -1.2904 1.6130 0.7732
C 0.2362 -3.2382 -1.6234
H -0.9228 0.2679 -0.6706
C 1.3398 -3.3159 -2.4268
C 0.2571 -2.0981 -0.7814
H -2.6058 3.9556 1.5902
C 0.9755 0.8461 0.2367
H -2.9693 2.6586 2.7605
C 1.3754 -1.3164 -0.9613
H 1.5787 -4.0704 -3.1568
H -2.0097 4.0694 3.2606
H 1.4340 1.6771 0.7602
S 2.4067 -2.0100 -2.1584
C -2.2341 3.3908 2.4397
H -0.5528 -3.9737 -1.6256
S -0.6944 2.5775 2.0230
C 1.7867 -0.0937 -0.2911
H 2.8558 0.0629 -0.2102
H -0.4974 -1.8825 -0.0412
SMILES: CS/N=C\C=C/c1cccs1

20
C8H9NS2
H 4.0633 -2.0677 -2.2050
C -5.0117 -0.1543 0.1270
C 4.2928 -0.4843 -0.6947
H -1.1247 1.7139 1.7168
C 0.9347 0.5854 0.5035
C 3.6380 -1.3644 -1.5094
H -5.3067 0.8637 -0.1096
N -2.6916 0.7686 0.8898
S 1.9392 -1.2626 -1.3283
H 5.3667 -0.3928 -0.6581
C 2.0769 -0.0199 -0.1394
H 1.1708 1.3553 1.2314
S -3.2666 -0.3852 -0.1995
H -5.2330 -0.3817 1.1656
C -0.3591 0.2805 0.2824
H -0.6279 -0.4844 -0.4380
C 3.3981 0.2857 0.0899
H 3.7035 1.0391 0.8007
C -1.4219 0.9550 0.9968
H -5.5411 -0.8498 -0.5218
SMILES: CS/N=C\C=C\c1cccs1

28
C9H17NSi
C 0.1337 0.5147 -2.0591
H -0.3302 -0.7342 3.6341
C 1.7608 -1.1335 -2.4573
H -3.2953 -0.5985 1.6706
H -1.4783 3.2004 2.4017
C -0.1609 -0.5890 2.5661
C 1.9597 -2.2385 -3.4627
H 3.2308 -0.4992 -3.9671
C -0.8708 2.3845 2.7959
C -0.0567 0.2816 -0.6253
H 0.8965 -0.3604 2.4268
C -0.9327 1.0053 0.0952
C 3.0575 -1.2523 -3.2151
H 0.1772 2.6593 2.6716
H 1.4003 -2.1422 -4.3796
C -3.0499 0.3406 2.1676
H -1.0740 2.3054 3.8649
H 2.0724 -3.2409 -3.0802
H -0.4838 1.3094 -2.4748
H -3.2815 0.2309 3.2284
H -1.4840 1.7733 -0.4482
H 3.9248 -1.5784 -2.6627
Si -1.2519 0.7802 1.9191
H -0.3725 -1.5356 2.0669
H 0.5212 -0.4972 -0.1436
H -3.7045 1.1135 1.7627
H 1.7828 -1.4180 -1.4132
N 0.9092 -0.0813 -2.8830
SMILES: C[Si](C)(C)/C=C/C=N\C1CC1